**Calculated heats of reaction (gas phase, 298.15 K, ±4 kJ/mol)**

reaction: ΔH (kJ/mol); ΔG (kJ/mol)
O=C1OC([N+](=O)[O-])CC1c1ccccc1 + ClCl (chlorine) ⇌ O=C1OC([N+](=O)[O-])C(Cl)C1c1ccccc1 + Cl (hydrogen chloride): -106; -102
O=C1OC([N+](=O)[O-])CC1c1ccccc1 + O[N+](=O)[O-] (nitric acid) ⇌ O=C1OC([N+](=O)[O-])CC1c1ccc([N+](=O)[O-])cc1 + O (water): -123; -116
O=C1OC([N+](=O)[O-])CC1c1ccccc1 + ClCl (chlorine) ⇌ O=C1OC([N+](=O)[O-])CC1c1cccc(Cl)c1 + Cl (hydrogen chloride): -121; -118
O=C1OC([N+](=O)[O-])CC1c1ccccc1 + O[N+](=O)[O-] (nitric acid) ⇌ O=C1OC([N+](=O)[O-])CC1c1ccccc1[N+](=O)[O-] + O (water): -117; -107
O=C1OC(c2ccccc2)CC1C(F)(F)F + C (methane) ⇌ CC1CC(c2ccccc2)OC1=O + FC(F)F (fluoroform): 17; 7
O=C1OC(c2ccccc2)CC1C(F)(F)F + ClCl (chlorine) ⇌ O=C1OC(Cl)(c2ccccc2)CC1C(F)(F)F + Cl (hydrogen chloride): -129; -126
O=C1OC(c2ccccc2)CC1C(F)(F)F + ClCl (chlorine) ⇌ O=C1OC(c2ccccc2)CC1(Cl)C(F)(F)F + Cl (hydrogen chloride): -100; -97
O=C1OC(c2ccccc2)CC1C(F)(F)F + ClCl (chlorine) ⇌ O=C1OC(c2cccc(Cl)c2)CC1C(F)(F)F + Cl (hydrogen chloride): -121; -119